# Bond lengths and angles, computed (isolated molecules, atoms numbered as in the SMILES, hydrogens last)

## Nc1c(/C=C\c2cc3nnoc3nn2)ccc2cnccc12

bond,length (Å)
N1-C2,1.389
C2:C3,1.389
C3-C4,1.473
C4=C5,1.345
C5-C6,1.468
C6:C7,1.402
C7:C8,1.372
C8:N9,1.391
N9:N10,1.245
N10:O11,1.459
O11:C12,1.335
C12:N13,1.321
N13:N14,1.327
C3:C15,1.422
C15:C16,1.365
C16:C17,1.415
C17:C18,1.417
C18:N19,1.313
N19:C20,1.357
C20:C21,1.371
C21:C22,1.414
C22:C2,1.430
N14:C6,1.354
C22:C17,1.411
C12:C8,1.387

angle,value (degrees)
N1-C2-C3,121.9
N1-C2-C22,118.7
C3-C2-C22,119.3
C2-C3-C4,122.9
C2-C3-C15,119.6
C4-C3-C15,117.3
C3-C4-C5,130.0
C4-C5-C6,129.3
C5-C6-C7,124.0
C5-C6-N14,112.5
C7-C6-N14,123.5
C6-C7-C8,113.7
C7-C8-N9,134.1
C7-C8-C12,119.1

## CSN1CC[C@H](C#N)C1

bond,length (Å)
C1-S2,1.808
S2-N3,1.684
N3-C4,1.461
C4-C5,1.532
C5-C6,1.556
C6-C7,1.460
C7#N8,1.157
C6-C9,1.536
C9-N3,1.455

angle,value (degrees)
C1-S2-N3,104.9
S2-N3-C4,118.3
S2-N3-C9,117.9
C4-N3-C9,105.5
N3-C4-C5,103.2
C4-C5-C6,104.4
C5-C6-C7,113.2
C5-C6-C9,104.3
C7-C6-C9,112.6
C6-C7-N8,179.0
C6-C9-N3,101.5

## NCc1cc(Cl)c(C2CC2)o1

bond,length (Å)
N1-C2,1.461
C2-C3,1.489
C3:C4,1.356
C4:C5,1.430
C5-Cl6,1.712
C5:C7,1.359
C7-C8,1.465
C8-C9,1.509
C9-C10,1.498
C7:O11,1.370
O11:C3,1.364
C10-C8,1.504

angle,value (degrees)
N1-C2-C3,115.4
C2-C3-C4,133.5
C2-C3-O11,116.3
C4-C3-O11,110.2
C3-C4-C5,105.5
C4-C5-Cl6,125.7
C4-C5-C7,108.0
Cl6-C5-C7,126.4
C5-C7-C8,134.1
C5-C7-O11,108.3
C8-C7-O11,117.6
C7-C8-C9,118.9
C7-C8-C10,119.0
C9-C8-C10,59.6

## C#C[C@H]1CC[C@@H](C(=O)O)C1

bond,length (Å)
C1#C2,1.206
C2-C3,1.458
C3-C4,1.532
C4-C5,1.528
C5-C6,1.542
C6-C7,1.503
C7=O8,1.203
C7-O9,1.351
C6-C10,1.552
C10-C3,1.535

angle,value (degrees)
C1-C2-C3,178.6
C2-C3-C4,114.6
C2-C3-C10,113.5
C4-C3-C10,102.3
C3-C4-C5,103.0
C4-C5-C6,105.4
C5-C6-C7,113.1
C5-C6-C10,106.0
C7-C6-C10,109.4
C6-C7-O8,126.4
C6-C7-O9,111.3
O8-C7-O9,122.3
C6-C10-C3,104.1

## C=CCCC#Cc1ccc(C#N)cc1

bond,length (Å)
C1=C2,1.332
C2-C3,1.495
C3-C4,1.537
C4-C5,1.460
C5#C6,1.209
C6-C7,1.428
C7:C8,1.400
C8:C9,1.385
C9:C10,1.396
C10-C11,1.434
C11#N12,1.158
C10:C13,1.397
C13:C14,1.385
C14:C7,1.400

angle,value (degrees)
C1-C2-C3,124.3
C2-C3-C4,112.4
C3-C4-C5,112.1
C4-C5-C6,177.5
C5-C6-C7,179.1
C6-C7-C8,120.6
C6-C7-C14,120.1
C8-C7-C14,119.3
C7-C8-C9,120.5
C8-C9-C10,119.8
C9-C10-C11,119.9
C9-C10-C13,120.2
C11-C10-C13,119.9
C10-C11-N12,179.9